Calculated enthalpies of homolysis (isolated molecules, 298.15 K, ±0.4 kcal/mol)

**CSPCC(F)F**

bond: radicals formed; enthalpy of homolysis (kcal/mol)
C-F: CSPC[CH]F + [F] (fluorine atom); 119.6
C-H: CSPC[C](F)F + [H] (hydrogen atom); 101.2
C-H: CSP[CH]C(F)F + [H] (hydrogen atom); 97.0
C-H: [CH2]SPCC(F)F + [H] (hydrogen atom); 95.9
C-C: [CH2]PSC + F[CH]F; 90.5
P-H: CS[P]CC(F)F + [H] (hydrogen atom); 75.6
C-P: CS[PH] + [CH2]C(F)F; 67.7
P-S: C[S] + FC(F)C[PH]; 67.3
C-S: [CH3] (methyl radical) + FC(F)CP[S]; 62.3

**CCC(=N)CCl**

C-H: [CH2]CC(=N)CCl + [H] (hydrogen atom); 101.3
N-H: CCC(=[N])CCl + [H] (hydrogen atom); 91.3
C-C: [CH2]C (ethyl radical) + N=[C]CCl; 90.5
C-H: C[CH]C(=N)CCl + [H] (hydrogen atom); 89.9
C-H: CCC(=N)[CH]Cl + [H] (hydrogen atom); 88.4
C-C: CC[C]=N + [CH2]Cl; 85.4
C-C: [CH3] (methyl radical) + [CH2]C(=N)CCl; 80.9
C-Cl: [CH2]C(=N)CC + [Cl] (chlorine atom); 74.6

**CC(=O)OCS(N)(=O)=O**

N-H: CC(=O)OCS([NH])(=O)=O + [H] (hydrogen atom); 108.3
C-O: C[C]=O (acetyl radical) + NS(=O)(=O)C[O]; 100.0
C-H: CC(=O)O[CH]S(N)(=O)=O + [H] (hydrogen atom); 99.1
C-H: [CH2]C(=O)OCS(N)(=O)=O + [H] (hydrogen atom); 98.9
C-C: [CH3] (methyl radical) + NS(=O)(=O)CO[C]=O; 96.6
C-O: CC([O])=O + [CH2]S(N)(=O)=O; 87.2
N-S: CC(=O)OC[S](=O)=O + [NH2] (amino radical); 77.9
C-S: [CH2]OC(C)=O + N[S](=O)=O; 70.4

**CN=C(C)P(C)C**

C-H: [CH2]P(C)C(C)=NC + [H] (hydrogen atom); 97.7
C-H: [CH2]C(=NC)P(C)C + [H] (hydrogen atom); 92.3
C-H: [CH2]N=C(C)P(C)C + [H] (hydrogen atom); 87.5
C-C: CN=[C]P(C)C + [CH3] (methyl radical); 82.1
C-P: CN=C(C)[P]C + [CH3] (methyl radical); 71.3
C-N: [CH3] (methyl radical) + CC(=[N])P(C)C; 68.3
C-P: C[C]=NC + C[P]C; 67.6

**O=C(O)c1cncnc1**

O-H: [O]C(=O)c1cncnc1 + [H] (hydrogen atom); 111.3
C-O: O=[C]c1cncnc1 + [OH] (hydroxyl radical); 110.2
C-H: O=C(O)c1cn[c]nc1 + [H] (hydrogen atom); 109.3
C-H: O=C(O)c1[c]ncnc1 + [H] (hydrogen atom); 108.7
C-C: O=[C]O + [c]1cncnc1; 106.4

**NNC1CCC1Cl**

C-H: NNC1[CH]CC1Cl + [H] (hydrogen atom); 101.5
C-H: NNC1C[CH]C1Cl + [H] (hydrogen atom); 99.6
C-H: NNC1CC[C]1Cl + [H] (hydrogen atom); 98.0
C-H: NN[C]1CCC1Cl + [H] (hydrogen atom); 91.7
C-Cl: NNC1[CH]CC1 + [Cl] (chlorine atom); 88.3
N-H: [NH]NC1CCC1Cl + [H] (hydrogen atom); 80.8
N-H: N[N]C1CCC1Cl + [H] (hydrogen atom); 79.1
C-N: [NH]N + ClC1[CH]CC1; 70.6
N-N: [NH2] (amino radical) + [NH]C1CCC1Cl; 65.0

**CC(=O)CC(C)CN**

C-H: [CH2]C(CN)CC(C)=O + [H] (hydrogen atom); 101.6
N-H: CC(=O)CC(C)C[NH] + [H] (hydrogen atom); 99.8
C-H: C[C](CN)CC(C)=O + [H] (hydrogen atom); 98.0
C-H: [CH2]C(=O)CC(C)CN + [H] (hydrogen atom); 97.0
C-H: CC(=O)[CH]C(C)CN + [H] (hydrogen atom); 93.3
C-H: CC(=O)CC(C)[CH]N + [H] (hydrogen atom); 92.2
C-C: CC(=O)C[CH]CN + [CH3] (methyl radical); 90.2
C-N: [CH2]C(C)CC(C)=O + [NH2] (amino radical); 87.3
C-C: C[C]=O (acetyl radical) + [CH2]C(C)CN; 85.4
C-C: [CH3] (methyl radical) + CC(CN)C[C]=O; 85.0
C-C: [CH2]C(C)=O + C[CH]CN; 84.7
C-C: C[CH]CC(C)=O + [CH2]N; 82.5

**C#CCC(=O)SC**

C-H: [C]#CCC(=O)SC + [H] (hydrogen atom); 133.7
C-C: [C]#C + [CH2]C(=O)SC; 118.2
C-H: C#CCC(=O)S[CH2] + [H] (hydrogen atom); 97.0
C-H: C#C[CH]C(=O)SC + [H] (hydrogen atom); 84.8
C-S: C#CCC(=O)[S] + [CH3] (methyl radical); 76.9
C-S: C#CC[C]=O + C[S]; 75.8
C-C: C#C[CH2] + CS[C]=O; 70.0